# Geometry, computed (gas phase, Å, at the energy minimum)

## N#CC/C=C\COO, C5H7NO2

15
C5H7NO2
H -0.4283 -1.4797 2.1719
C -0.1666 -1.0433 1.2096
O 1.4800 0.4227 -1.6495
C -0.8047 1.1133 0.0668
H -1.0612 2.1597 0.1723
N 2.4101 -1.2797 0.8035
H -0.7142 1.3894 -2.0549
C -0.5425 0.4202 1.1746
H -1.6886 0.0054 -1.5513
H 2.0061 -0.0362 -0.9769
C 1.2729 -1.2100 1.0021
C -0.7795 0.5727 -1.3363
H -0.5625 0.9285 2.1290
H -0.6770 -1.6063 0.4307
O 0.2561 -0.3568 -1.5917

Rotational constants (GHz): 2.661, 1.988, 1.333

## NC/C=C\COO, C4H9NO2

16
C4H9NO2
N -1.0603 1.5648 -0.2127
C 0.1020 -1.4837 0.1344
O 0.9549 0.5393 -1.8432
H 2.2272 -1.4011 0.3731
H -2.0236 1.3592 -0.4464
H -1.0115 2.5561 -0.0145
H 1.6798 -1.7303 -1.2741
H 0.3824 1.0420 1.1839
C 1.4736 -1.1436 -0.3764
H -0.1674 -2.5269 0.0094
C -0.6536 0.7905 0.9770
H -1.7429 -1.1263 0.9990
C -0.7968 -0.6820 0.7114
H -1.2496 1.0474 1.8568
O 1.7117 0.2197 -0.6483
H 0.1740 0.9749 -1.4293

Rotational constants (GHz): 3.409, 2.413, 1.660

## Nc1ccc(/C=C/COO)cc1, C9H11NO2

23
C9H11NO2
H -3.6472 -0.3399 1.5281
H 3.0979 -1.2692 -0.5582
H 0.8120 -1.7802 0.1333
C 1.1000 -0.7466 0.0005
C 2.8147 0.8607 -0.5690
N 4.1364 1.1450 -0.9053
C 0.1712 0.2743 0.2332
O -4.0744 -1.7663 0.1010
C 2.3957 -0.4625 -0.3918
C -3.2518 -1.2899 1.1662
C -1.2126 0.0241 0.6391
O -4.1786 -0.6906 -0.8579
H 4.6133 0.4059 -1.3934
H 4.2727 2.0347 -1.3543
H 2.2077 2.9168 -0.4559
H -1.3022 -2.0845 0.5255
C 1.9000 1.8866 -0.3337
C 0.6035 1.5910 0.0611
H -3.3644 -0.8075 -1.3639
H -3.3839 -2.0532 1.9342
H -1.7956 0.9124 0.8651
C -1.8226 -1.1623 0.7575
H -0.0921 2.4012 0.2384

Rotational constants (GHz): 3.019, 0.342, 0.329

## O=C/C=C\COO, C4H6O3

13
C4H6O3
C 0.3562 -0.8111 0.4565
H -2.3389 0.9201 -2.1224
O 1.2646 -1.0449 1.5192
H -1.2488 2.1908 -0.3429
O -1.4813 -0.8299 -1.6361
O 2.4425 -0.2490 1.2227
H 0.3581 1.2481 1.1864
H 0.7931 -1.1063 -0.4986
C -0.0965 0.6150 0.4350
C -1.6520 0.3613 -1.4659
H 3.0667 -0.9491 1.0011
C -0.9897 1.1431 -0.4145
H -0.4740 -1.4881 0.6595

Rotational constants (GHz): 6.616, 1.367, 1.216

## O/C=C/COO, C3H6O3

12
C3H6O3
C -0.2509 -1.2107 0.5305
H -1.2741 0.8140 -1.5838
H 1.7320 1.3685 0.2316
H -1.4152 -1.3460 2.0255
H 0.1513 -1.8243 -0.2635
O 0.3371 1.6871 -1.1349
C 1.0014 0.7487 -0.2884
O -1.0872 -1.9197 1.3279
H 1.5273 0.0214 -0.9078
C 0.0761 0.0755 0.6660
O -0.4482 0.9184 -2.0723
H -0.3499 0.6672 1.4692

Rotational constants (GHz): 8.306, 1.805, 1.598

## O/C=C\COO, C3H6O3

12
C3H6O3
O 0.4956 1.5137 -0.9038
H 1.5486 -1.3257 -0.2585
H 0.6590 -0.0374 -2.1227
H 0.1962 -1.8890 1.6498
C 0.1566 0.1506 -1.1755
O -0.2938 1.8961 0.2517
H 0.3794 1.8635 0.9427
O -1.2996 -0.5742 1.3111
H -1.4029 0.2563 0.8282
C -0.1206 -1.1284 0.9506
H -0.9220 0.0943 -1.3413
C 0.6034 -0.8197 -0.1320

Rotational constants (GHz): 5.728, 2.908, 2.163